Enthalpies of isomers of C10H12O2 (computed, isolated molecules, 298.15 K, ±0.9 kJ/mol)

{"isomer": "OO/C=C\\CCc1ccccc1", "delta_h_relative_to_the_lowest_isomer_listed_kj_per_mol": 0.0}
{"isomer": "OO/C=C/CCc1ccccc1", "delta_h_relative_to_the_lowest_isomer_listed_kj_per_mol": 10.0}